Computed bond lengths and angles of O=C[C@H]1COC(=O)[C@@H]1c1ccco1 (isolated molecules, atoms numbered as in the SMILES, hydrogens last):

bond,length (Å)
O1=C2,1.208
C2-C3,1.507
C3-C4,1.521
C4-O5,1.438
O5-C6,1.349
C6=O7,1.194
C6-C8,1.526
C8-C9,1.483
C9:C10,1.355
C10:C11,1.434
C11:C12,1.352
C12:O13,1.364
C8-C3,1.538
O13:C9,1.367

angle,value (degrees)
O1-C2-C3,123.2
C2-C3-C4,113.9
C2-C3-C8,113.9
C4-C3-C8,101.7
C3-C4-O5,105.3
C4-O5-C6,110.9
O5-C6-O7,122.8
O5-C6-C8,109.4
O7-C6-C8,127.8
C6-C8-C9,113.4
C6-C8-C3,102.1
C9-C8-C3,115.8
C8-C9-C10,134.7
C8-C9-O13,114.8